# Proton affinities of CS(=O)(=O)CNC(=O)C[N+](=O)[O-], calculated (gas phase, 298.15 K, from a machine-learned potential, ±2 kJ/mol)

ion formed: atom | proton affinity (kJ/mol)
CS(=O)(=O)CNC(=[OH+])C[N+](=O)[O-]: O | 828.0